## Isomers, computed (isolated molecules, 298.15 K, ±0.3 kcal/mol)

### C6H9N3O3

isomer,ΔH relative to the lowest isomer listed (kcal/mol)
CC(=O)NCOC(=O)NCC#N,0.0
COC(=O)CNC(=O)[C@@H](N)C#N,13.6

### C14H17NO2

isomer,ΔH relative to the lowest isomer listed (kcal/mol)
COC(=O)[C@@H]1CCC=C[C@H]1c1ccc(N)cc1,0.0
COC(=O)[C@@H]1CCC=C[C@@H]1c1ccc(N)cc1,0.8

### C12H20ClN5S

isomer,ΔH relative to the lowest isomer listed (kcal/mol)
CN[C@@]1(NCc2ncncn2)CCCCC[C@]1(S)Cl,0.0
CN[C@@]1(NCc2ncncn2)CCCCC[C@@]1(S)Cl,2.5